**Calculated bond lengths and angles (gas phase, atoms numbered as in the SMILES, hydrogens last)**

**CC(C)(C)c1c(C=O)cccc1C(F)(F)F**

bond: length (Å)
C1-C2: 1.537
C2-C3: 1.543
C2-C4: 1.534
C2-C5: 1.551
C5:C6: 1.417
C6-C7: 1.495
C7=O8: 1.210
C6:C9: 1.394
C9:C10: 1.381
C10:C11: 1.382
C11:C12: 1.398
C12-C13: 1.516
C13-F14: 1.340
C13-F15: 1.339
C13-F16: 1.341
C12:C5: 1.417
C1-H17: 1.081
C1-H18: 1.089
C1-H19: 1.089
C3-H20: 1.090
C3-H21: 1.089
C3-H22: 1.085
C4-H23: 1.089
C4-H24: 1.091
C4-H25: 1.087
C7-H26: 1.098
C9-H27: 1.081
C10-H28: 1.080
C11-H29: 1.078

angle: value (degrees)
C1-C2-C3: 103.5
C1-C2-C4: 108.6
C1-C2-C5: 113.4
C3-C2-C4: 109.7
C3-C2-C5: 109.8
C4-C2-C5: 111.5
C2-C5-C6: 119.2
C2-C5-C12: 125.8
C6-C5-C12: 114.8
C5-C6-C7: 124.4
C5-C6-C9: 122.4
C7-C6-C9: 112.9
C6-C7-O8: 123.2
C6-C9-C10: 120.7

**CC(C)c1cccc(Br)c1C(C)C**

bond: length (Å)
C1-C2: 1.529
C2-C3: 1.529
C2-C4: 1.519
C4:C5: 1.396
C5:C6: 1.385
C6:C7: 1.385
C7:C8: 1.388
C8-Br9: 1.907
C8:C10: 1.405
C10-C11: 1.519
C11-C12: 1.531
C11-C13: 1.531
C10:C4: 1.412
C1-H14: 1.090
C1-H15: 1.090
C1-H16: 1.090
C2-H17: 1.083
C3-H18: 1.090
C3-H19: 1.090
C3-H20: 1.090
C5-H21: 1.081
C6-H22: 1.081
C7-H23: 1.079
C11-H24: 1.087
C12-H25: 1.088
C12-H26: 1.090
C12-H27: 1.090
C13-H28: 1.088
C13-H29: 1.090
C13-H30: 1.090

angle: value (degrees)
C1-C2-C3: 110.9
C1-C2-C4: 111.2
C3-C2-C4: 111.2
C2-C4-C5: 116.7
C2-C4-C10: 123.3
C5-C4-C10: 119.9
C4-C5-C6: 121.9
C5-C6-C7: 119.3
C6-C7-C8: 118.9
C7-C8-Br9: 114.6
C7-C8-C10: 123.5
Br9-C8-C10: 121.9
C8-C10-C11: 120.1
C8-C10-C4: 116.4

**CC(C)c1cccc(C(C)(C)C)c1C(N)=O**

bond: length (Å)
C1-C2: 1.529
C2-C3: 1.528
C2-C4: 1.518
C4:C5: 1.395
C5:C6: 1.382
C6:C7: 1.390
C7:C8: 1.396
C8-C9: 1.536
C9-C10: 1.536
C9-C11: 1.532
C9-C12: 1.534
C8:C13: 1.414
C13-C14: 1.507
C14-N15: 1.362
C14=O16: 1.217
C13:C4: 1.404
C1-H17: 1.089
C1-H18: 1.090
C1-H19: 1.090
C2-H20: 1.089
C3-H21: 1.091
C3-H22: 1.090
C3-H23: 1.090
C5-H24: 1.082
C6-H25: 1.081
C7-H26: 1.078
C10-H27: 1.091
C10-H28: 1.092
C10-H29: 1.087
C11-H30: 1.090
C11-H31: 1.089
C11-H32: 1.091
C12-H33: 1.085
C12-H34: 1.091
C12-H35: 1.090
N15-H36: 1.002
N15-H37: 1.005

angle: value (degrees)
C1-C2-C3: 110.8
C1-C2-C4: 110.9
C3-C2-C4: 111.3
C2-C4-C5: 118.7
C2-C4-C13: 122.3
C5-C4-C13: 119.0
C4-C5-C6: 120.3
C5-C6-C7: 120.1
C6-C7-C8: 122.0
C7-C8-C9: 119.5
C7-C8-C13: 116.8
C9-C8-C13: 123.6
C8-C9-C10: 108.8
C8-C9-C11: 111.6